**Tautomeric equilibria, computed (isolated molecules, 298.15 K, ±0.011 to 0.02 eV)**

tautomer A: tautomer B | ΔH (A to B) (eV) | ΔG (A to B) (eV) | B at equilibrium (%)
C=C(O)OCC(O)c1ccncc1: CC(=O)OCC(O)c1ccncc1 | -1.199 | -1.190 | >99
CC(C)(C)CC(O)C=C(O)O: CC(C)(C)CC(O)CC(=O)O | -1.076 | -1.093 | >99
C=C(O)CO: CC(O)C=O | -0.401 | -0.407 | >99
CC(=O)CO: CC(O)C=O | 0.187 | 0.219 | <1
CC(O)=CO: CC(O)C=O | -0.245 | -0.235 | >99
CC(O)CC(=N)O: CC(O)CC(N)=O | -0.594 | -0.615 | >99
CC(O)C=C(N)O: CC(O)CC(N)=O | -0.981 | -1.003 | >99
CCC(O)C=CO: CCC(O)CC=O | -0.377 | -0.389 | >99
C=C(O)OC(O)CC: CCC(O)OC(C)=O | -1.195 | -1.218 | >99